**Bond dissociation enthalpies (computed, gas phase, 298.15 K, from a machine-learned potential, ±0.4 kcal/mol)**

**CCCNCC(N)=O**

bond: radicals formed, bond dissociation enthalpy (kcal/mol)
C-C: [CH3] (methyl radical) + [CH2]CNCC(N)=O, 89.6
C-C: [CH2]C (ethyl radical) + [CH2]NCC(N)=O, 82.7
C-N: [CH2]CC + [NH]CC(N)=O, 82.6
C-N: CCC[NH] + [CH2]C(N)=O, 81.2
C-C: [CH2]NCCC + N[C]=O, 81.7
C-N: CCCNC[C]=O + [NH2] (amino radical), 99.9
C-H: [CH2]CCNCC(N)=O + [H] (hydrogen atom), 101.6
C-H: C[CH]CNCC(N)=O + [H] (hydrogen atom), 98.9
C-H: CC[CH]NCC(N)=O + [H] (hydrogen atom), 93.1
N-H: CCC[N]CC(N)=O + [H] (hydrogen atom), 93.7
C-H: CCCN[CH]C(N)=O + [H] (hydrogen atom), 85.9
N-H: CCCNCC([NH])=O + [H] (hydrogen atom), 113.9

**CCCNCC1CC1**

C-C: [CH3] (methyl radical) + [CH2]CNCC1CC1, 89.3
C-C: [CH2]C (ethyl radical) + [CH2]NCC1CC1, 80.9
C-N: [CH2]CC + [NH]CC1CC1, 82.5
C-N: CCC[NH] + [CH2]C1CC1, 79.7
C-C: [CH2]NCCC + [CH]1CC1, 91.2
C-H: [CH2]CCNCC1CC1 + [H] (hydrogen atom), 101.1
C-H: C[CH]CNCC1CC1 + [H] (hydrogen atom), 98.8
C-H: CC[CH]NCC1CC1 + [H] (hydrogen atom), 92.6
N-H: CCC[N]CC1CC1 + [H] (hydrogen atom), 93.7
C-H: CCCN[CH]C1CC1 + [H] (hydrogen atom), 91.1
C-H: CCCNC[C]1CC1 + [H] (hydrogen atom), 106.8
C-H: CCCNCC1[CH]C1 + [H] (hydrogen atom), 108.9

**CCCNCCC**

C-C: [CH3] (methyl radical) + [CH2]CNCCC, 89.2
C-C: [CH2]C (ethyl radical) + [CH2]NCCC, 80.9
C-N: [CH2]CC + CCC[NH], 81.8
C-H: [CH2]CCNCCC + [H] (hydrogen atom), 100.7
C-H: C[CH]CNCCC + [H] (hydrogen atom), 98.8
C-H: CC[CH]NCCC + [H] (hydrogen atom), 91.8
N-H: CCC[N]CCC + [H] (hydrogen atom), 93.0

**CCCNCF**

C-C: [CH3] (methyl radical) + [CH2]CNCF, 89.6
C-C: [CH2]C (ethyl radical) + [CH2]NCF, 83.4
C-N: [CH2]CC + [NH]CF, 86.0
C-N: CCC[NH] + [CH2]F, 91.8
C-F: [CH2]NCCC + [F] (fluorine atom), 112.5
C-H: [CH2]CCNCF + [H] (hydrogen atom), 101.5
C-H: C[CH]CNCF + [H] (hydrogen atom), 98.9
C-H: CC[CH]NCF + [H] (hydrogen atom), 93.7
N-H: CCC[N]CF + [H] (hydrogen atom), 99.1
C-H: CCCN[CH]F + [H] (hydrogen atom), 99.3

**CCCNCN**

C-C: [CH3] (methyl radical) + [CH2]CNCN, 89.9
C-C: [CH2]C (ethyl radical) + [CH2]NCN, 81.2
C-N: [CH2]CC + [NH]CN, 81.7
C-N: CCC[NH] + [CH2]N, 77.7
C-N: [CH2]NCCC + [NH2] (amino radical), 80.7
C-H: [CH2]CCNCN + [H] (hydrogen atom), 101.0
C-H: C[CH]CNCN + [H] (hydrogen atom), 98.9
C-H: CC[CH]NCN + [H] (hydrogen atom), 91.2
N-H: CCC[N]CN + [H] (hydrogen atom), 93.4
C-H: CCCN[CH]N + [H] (hydrogen atom), 91.2
N-H: CCCNC[NH] + [H] (hydrogen atom), 99.6

**CCCNCN(C)C**

C-C: [CH3] (methyl radical) + [CH2]CNCN(C)C, 89.4
C-C: [CH2]C (ethyl radical) + [CH2]NCN(C)C, 81.3
C-N: [CH2]CC + CN(C)C[NH], 82.8
C-N: CCC[NH] + [CH2]N(C)C, 76.5
C-N: [CH2]NCCC + C[N]C, 74.3
C-N: CCCNC[N]C + [CH3] (methyl radical), 78.2
C-H: [CH2]CCNCN(C)C + [H] (hydrogen atom), 101.3
C-H: C[CH]CNCN(C)C + [H] (hydrogen atom), 98.8
C-H: CC[CH]NCN(C)C + [H] (hydrogen atom), 92.0
N-H: CCC[N]CN(C)C + [H] (hydrogen atom), 94.0
C-H: CCCN[CH]N(C)C + [H] (hydrogen atom), 92.0
C-H: [CH2]N(C)CNCCC + [H] (hydrogen atom), 92.1

**CCCNCO**

C-C: [CH3] (methyl radical) + [CH2]CNCO, 89.7
C-C: [CH2]C (ethyl radical) + [CH2]NCO, 80.9
C-N: [CH2]CC + [NH]CO, 83.4
C-N: CCC[NH] + [CH2]O, 84.2
C-O: [CH2]NCCC + [OH] (hydroxyl radical), 91.4
C-H: [CH2]CCNCO + [H] (hydrogen atom), 101.1
C-H: C[CH]CNCO + [H] (hydrogen atom), 98.9
C-H: CC[CH]NCO + [H] (hydrogen atom), 93.1
N-H: CCC[N]CO + [H] (hydrogen atom), 95.4
C-H: CCCN[CH]O + [H] (hydrogen atom), 94.8
O-H: CCCNC[O] + [H] (hydrogen atom), 104.8

**CCCNCOC(C)=O**

C-C: [CH3] (methyl radical) + [CH2]CNCOC(C)=O, 89.7
C-C: [CH2]C (ethyl radical) + [CH2]NCOC(C)=O, 82.3
C-N: [CH2]CC + CC(=O)OC[NH], 87.1
C-N: CCC[NH] + [CH2]OC(C)=O, 88.1
C-O: [CH2]NCCC + CC([O])=O, 87.3
C-O: CCCNC[O] + C[C]=O (acetyl radical), 100.7
C-C: CCCNCO[C]=O + [CH3] (methyl radical), 92.7
C-H: [CH2]CCNCOC(C)=O + [H] (hydrogen atom), 101.8
C-H: C[CH]CNCOC(C)=O + [H] (hydrogen atom), 99.0
C-H: CC[CH]NCOC(C)=O + [H] (hydrogen atom), 93.4
N-H: CCC[N]COC(C)=O + [H] (hydrogen atom), 98.5
C-H: CCCN[CH]OC(C)=O + [H] (hydrogen atom), 97.9
C-H: [CH2]C(=O)OCNCCC + [H] (hydrogen atom), 98.5